Enthalpies of isomers of C11H11NO5 (computed, isolated molecules, 298.15 K, from a machine-learned potential, ±0.3 kcal/mol)

isomer	enthalpy above the lowest of these (kcal/mol)
COCOC(=O)/C=C\c1ccc([N+](=O)[O-])cc1	4.0
COCOC(=O)/C=C/c1ccc([N+](=O)[O-])cc1	0.0